## Enthalpies of isomers, calculated (isolated molecules, 298.15 K, machine-learned potential, ±0.3 kcal/mol)

### C12H20N6O2S2

| isomer | ΔH relative to the lowest isomer listed (kcal/mol) |
| --- | --- |
| C=C(CS(=O)(=O)c1nn[nH]n1)N[C@@]12CCCN[C@H]1SCCC2 | 0.0 |
| C=C(CS(=O)(=O)c1nn[nH]n1)N[C@@]12CCCN[C@@H]1SCCC2 | 3.0 |

### C10H18S

| isomer | ΔH relative to the lowest isomer listed (kcal/mol) |
| --- | --- |
| C=C[C@@H](S/C=C\CC)C(C)C | 0.0 |
| C=C[C@@H](S/C=C/CC)C(C)C | 0.0 |